Calculated electron affinities of radicals (gas phase, 298.15 K, machine-learned potential, ±2 kJ/mol)

radical: anion; electron affinity (kJ/mol)
- C[C](CC(C)(C)C)C(=O)N=[N+]=[N-]: C[C-](CC(C)(C)C)C(=O)N=[N+]=[N-]; 199
- CC(C)(C)CC=CC(=O)[CH]C(N)=O: CC(C)(C)CC=CC(=O)[CH-]C(N)=O; 277
- CC(C)(C)CC=CC(=O)CC([NH])=O: CC(C)(C)CC=CC(=O)CC([NH-])=O; 324